# Calculated conformers (isolated molecules, atoms numbered as in the SMILES, hydrogens last, machine-learned potential, ±0.004 eV)

## O=C(O)[C@H](Nc1ccncc1)[C@H]1CO1

{"conformer": "1", "shape": "O1-C2-O3-H15 0°; O1-C2-C4-N5 4°; C2-C4-N5-C6 139°; C4-N5-C6-C7 -154°; C2-C4-C12-C13 94°; hydrogen bond N5-H···O1 2.16 Å", "relative_energy_ev": 0.000}
{"conformer": "2", "shape": "O1-C2-O3-H15 172°; O1-C2-C4-N5 -7°; C2-C4-N5-C6 147°; C4-N5-C6-C7 -161°; C2-C4-C12-C13 -127°; hydrogen bond O3-H···O14 1.85 Å; hydrogen bond N5-H···O1 2.08 Å", "relative_energy_ev": 0.018}
{"conformer": "3", "shape": "O1-C2-O3-H15 0°; O1-C2-C4-N5 -159°; C2-C4-N5-C6 63°; C4-N5-C6-C7 -163°; C2-C4-C12-C13 -23°", "relative_energy_ev": 0.056}
{"conformer": "4", "shape": "O1-C2-O3-H15 1°; O1-C2-C4-N5 -153°; C2-C4-N5-C6 73°; C4-N5-C6-C7 166°; C2-C4-C12-C13 82°; hydrogen bond N5-H···O14 2.16 Å", "relative_energy_ev": 0.057}

## O=C(O)[C@H](Nc1ccncc1)[C@@H]1CO1

{"conformer": "1", "shape": "O1-C2-O3-H15 2°; O1-C2-C4-N5 -1°; C2-C4-N5-C6 148°; C4-N5-C6-C7 -163°; C2-C4-C12-C13 130°", "relative_energy_ev": 0.000}
{"conformer": "2", "shape": "O1-C2-O3-H15 1°; O1-C2-C4-N5 -158°; C2-C4-N5-C6 62°; C4-N5-C6-C7 18°; C2-C4-C12-C13 160°", "relative_energy_ev": 0.038}
{"conformer": "3", "shape": "O1-C2-O3-H15 1°; O1-C2-C4-N5 17°; C2-C4-N5-C6 66°; C4-N5-C6-C7 20°; C2-C4-C12-C13 156°", "relative_energy_ev": 0.038}
{"conformer": "4", "shape": "O1-C2-O3-H15 0°; O1-C2-C4-N5 4°; C2-C4-N5-C6 144°; C4-N5-C6-C7 -158°; C2-C4-C12-C13 -83°; hydrogen bond N5-H···O1 2.15 Å", "relative_energy_ev": 0.044}
{"conformer": "5", "shape": "O1-C2-O3-H15 169°; O1-C2-C4-N5 -8°; C2-C4-N5-C6 145°; C4-N5-C6-C7 18°; C2-C4-C12-C13 22°; hydrogen bond O3-H···O14 1.83 Å; hydrogen bond N5-H···O1 2.12 Å", "relative_energy_ev": 0.054}